Computed reaction energies (gas phase, 298.15 K, from a machine-learned potential, ±0.5 kcal/mol)

{"reaction": "OCCC(Cl)Cl + chlorine, ClCl -> OCCC(Cl)(Cl)Cl + hydrogen chloride, Cl", "delta_h_kcal_per_mol": -22.5, "gibbs_energy_of_reaction_kcal_per_mol": -21.5}
{"reaction": "OCCC(Cl)Cl + chlorine, ClCl -> OC(Cl)CC(Cl)Cl + hydrogen chloride, Cl", "delta_h_kcal_per_mol": -33.3, "gibbs_energy_of_reaction_kcal_per_mol": -32.5}
{"reaction": "OCCC(Cl)Cl -> OCC=CCl + hydrogen chloride, Cl", "delta_h_kcal_per_mol": 14.5, "gibbs_energy_of_reaction_kcal_per_mol": 3.8}
{"reaction": "OCCC(Cl)Cl + methane, C -> CC(Cl)Cl + ethanol, CCO", "delta_h_kcal_per_mol": 3.2, "gibbs_energy_of_reaction_kcal_per_mol": 1.2}
{"reaction": "OCCC(Cl)Cl -> C=CC(Cl)Cl + water, O", "delta_h_kcal_per_mol": 11.0, "gibbs_energy_of_reaction_kcal_per_mol": -0.1}
{"reaction": "OCCC(Cl)Cl + methane, C -> 1-propanol, CCCO + dichloromethane, ClCCl", "delta_h_kcal_per_mol": 7.9, "gibbs_energy_of_reaction_kcal_per_mol": 6.0}
{"reaction": "OCCC(Cl)Cl + water, O -> OCCC(O)Cl + hydrogen chloride, Cl", "delta_h_kcal_per_mol": -2.6, "gibbs_energy_of_reaction_kcal_per_mol": -1.4}
{"reaction": "OCCC(Cl)Cl -> O=CCC(Cl)Cl + hydrogen, [H][H]", "delta_h_kcal_per_mol": 19.7, "gibbs_energy_of_reaction_kcal_per_mol": 10.9}
{"reaction": "C#CC(F)COC + chlorine, ClCl -> C#CC(F)C(Cl)OC + hydrogen chloride, Cl", "delta_h_kcal_per_mol": -31.5, "gibbs_energy_of_reaction_kcal_per_mol": -30.8}
{"reaction": "C#CC(F)COC + chlorine, ClCl -> C#CC(F)COCCl + hydrogen chloride, Cl", "delta_h_kcal_per_mol": -32.1, "gibbs_energy_of_reaction_kcal_per_mol": -31.5}
{"reaction": "C#CC(F)COC + hydrogen, [H][H] -> C=CC(F)COC", "delta_h_kcal_per_mol": -43.6, "gibbs_energy_of_reaction_kcal_per_mol": -34.6}
{"reaction": "C#CC(F)COC + methane, C -> propyne, C#CC + COCCF", "delta_h_kcal_per_mol": 1.2, "gibbs_energy_of_reaction_kcal_per_mol": 0.0}
{"reaction": "C#CC(F)COC + methane, C -> fluoromethylacetylene, C#CCF + CCOC", "delta_h_kcal_per_mol": 5.1, "gibbs_energy_of_reaction_kcal_per_mol": 3.1}